Calculated deprotonation enthalpies (gas phase, 298.15 K, machine-learned potential, ±0.5 kcal/mol)

CC(=O)NC=Cc1cccs1

ion formed: atom, deprotonation enthalpy (kcal/mol)
- CC(=O)[N-]C=Cc1cccs1: N, 342.4
- [CH2-]C(=O)NC=Cc1cccs1: C, 362.3

CC(=O)OC=CC1CC1

- [CH2-]C(=O)OC=CC1CC1: C, 363.9

CC(=O)OC=CN(C)C

- [CH2-]C(=O)OC=CN(C)C: C, 365.6

CC(=O)OC=C[N+](=O)[O-]

- [CH2-]C(=O)OC=C[N+](=O)[O-]: C, 344.0

CC(C)(C)C=CB(O)O

- CC(C)(C)C=CB([O-])O: O, 357.6

CC(C)(C)C=CCC#N

- CC(C)(C)C=C[CH-]C#N: C, 357.7

CC(C)(C)C=CCC(=O)O

- CC(C)(C)C=CCC(=O)[O-]: O, 343.5
- CC(C)(C)C=C[CH-]C(=O)O: C, 354.6

CC(C)(C)C=CCN

- CC(C)(C)C=CC[NH-]: N, 393.8